**Bond dissociation enthalpies (calculated, isolated molecules, 298.15 K, machine-learned potential, ±2 kJ/mol)**

CC(C)c1cc(C#N)nc([N+](=O)[O-])c1

bond: radicals formed | bond dissociation enthalpy (kJ/mol)
C-C: CC(C)c1c[c]nc([N+](=O)[O-])c1 + [C]#N | 524.2
C-H: CC(C)c1[c]c(C#N)nc([N+](=O)[O-])c1 + [H] (hydrogen atom) | 483.0
C-H: CC(C)c1[c]c([N+](=O)[O-])nc(C#N)c1 + [H] (hydrogen atom) | 481.8
C-C: C[CH]C (isopropyl radical) + N#Cc1c[c]cc([N+](=O)[O-])n1 | 436.5
C-H: [CH2]C(C)c1cc(C#N)nc([N+](=O)[O-])c1 + [H] (hydrogen atom) | 427.0
C-H: C[C](C)c1cc(C#N)nc([N+](=O)[O-])c1 + [H] (hydrogen atom) | 359.9
C-C: [CH3] (methyl radical) + C[CH]c1cc(C#N)nc([N+](=O)[O-])c1 | 323.4
C-N: CC(C)c1c[c]nc(C#N)c1 + O=[N+][O-] | 272.4

CC(C)c1cc(C(=O)O)cc(C=O)n1

C-H: CC(C)c1cc(C(=O)O)[c]c(C=O)n1 + [H] (hydrogen atom) | 488.3
C-H: CC(C)c1[c]c(C(=O)O)cc(C=O)n1 + [H] (hydrogen atom) | 480.3
O-H: CC(C)c1cc(C([O])=O)cc(C=O)n1 + [H] (hydrogen atom) | 463.4
C-O: CC(C)c1cc([C]=O)cc(C=O)n1 + [OH] (hydroxyl radical) | 462.5
C-C: CC(C)c1c[c]cc(C=O)n1 + O=[C]O | 436.4
C-H: [CH2]C(C)c1cc(C(=O)O)cc(C=O)n1 + [H] (hydrogen atom) | 428.8
C-C: C[CH]C (isopropyl radical) + O=Cc1cc(C(=O)O)c[c]n1 | 417.9
C-C: CC(C)c1cc(C(=O)O)c[c]n1 + [CH]=O (formyl radical) | 391.4
C-H: CC(C)c1cc(C(=O)O)cc([C]=O)n1 + [H] (hydrogen atom) | 390.7
C-H: C[C](C)c1cc(C(=O)O)cc(C=O)n1 + [H] (hydrogen atom) | 360.1
C-C: [CH3] (methyl radical) + C[CH]c1cc(C(=O)O)cc(C=O)n1 | 323.1

CC(C)c1cc(C(=O)O)cc(CN)n1

C-H: CC(C)c1[c]c(C(=O)O)cc(CN)n1 + [H] (hydrogen atom) | 479.1
C-H: CC(C)c1cc(C(=O)O)[c]c(CN)n1 + [H] (hydrogen atom) | 478.5
C-O: CC(C)c1cc([C]=O)cc(CN)n1 + [OH] (hydroxyl radical) | 461.0
O-H: CC(C)c1cc(C([O])=O)cc(CN)n1 + [H] (hydrogen atom) | 460.4
C-C: CC(C)c1c[c]cc(CN)n1 + O=[C]O | 437.2
C-H: [CH2]C(C)c1cc(C(=O)O)cc(CN)n1 + [H] (hydrogen atom) | 429.2
N-H: CC(C)c1cc(C(=O)O)cc(C[NH])n1 + [H] (hydrogen atom) | 418.8
C-C: C[CH]C (isopropyl radical) + NCc1cc(C(=O)O)c[c]n1 | 412.4
C-C: CC(C)c1cc(C(=O)O)c[c]n1 + [CH2]N | 386.6
C-H: C[C](C)c1cc(C(=O)O)cc(CN)n1 + [H] (hydrogen atom) | 361.4
C-C: [CH3] (methyl radical) + C[CH]c1cc(C(=O)O)cc(CN)n1 | 325.4
C-H: CC(C)c1cc(C(=O)O)cc([CH]N)n1 + [H] (hydrogen atom) | 317.8
C-N: [CH2]c1cc(C(=O)O)cc(C(C)C)n1 + [NH2] (amino radical) | 313.7

CC(C)c1cc(C(C)(C)C)nc(C(F)(F)F)c1

C-F: CC(C)c1cc([C](F)F)nc(C(C)(C)C)c1 + [F] (fluorine atom) | 501.0
C-H: CC(C)c1[c]c(C(F)(F)F)nc(C(C)(C)C)c1 + [H] (hydrogen atom) | 477.2
C-H: CC(C)c1[c]c(C(C)(C)C)nc(C(F)(F)F)c1 + [H] (hydrogen atom) | 467.4
C-C: CC(C)c1c[c]nc(C(C)(C)C)c1 + F[C](F)F | 437.1
C-H: [CH2]C(C)(C)c1cc(C(C)C)cc(C(F)(F)F)n1 + [H] (hydrogen atom) | 428.2
C-C: C[CH]C (isopropyl radical) + CC(C)(C)c1c[c]cc(C(F)(F)F)n1 | 425.9
C-H: [CH2]C(C)c1cc(C(C)(C)C)nc(C(F)(F)F)c1 + [H] (hydrogen atom) | 425.8
C-C: CC(C)c1c[c]nc(C(F)(F)F)c1 + C[C](C)C (tert-butyl radical) | 407.6
C-H: C[C](C)c1cc(C(C)(C)C)nc(C(F)(F)F)c1 + [H] (hydrogen atom) | 362.2
C-C: [CH3] (methyl radical) + C[CH]c1cc(C(C)(C)C)nc(C(F)(F)F)c1 | 322.8
C-C: C[C](C)c1cc(C(C)C)cc(C(F)(F)F)n1 + [CH3] (methyl radical) | 318.3

CC(C)c1cc(C=O)nc(N(C)C)c1

C-H: CC(C)c1[c]c(C=O)nc(N(C)C)c1 + [H] (hydrogen atom) | 483.7
C-H: CC(C)c1[c]c(N(C)C)nc(C=O)c1 + [H] (hydrogen atom) | 465.4
C-H: [CH2]C(C)c1cc(C=O)nc(N(C)C)c1 + [H] (hydrogen atom) | 425.9
C-C: C[CH]C (isopropyl radical) + CN(C)c1c[c]cc(C=O)n1 | 424.0
C-N: CC(C)c1c[c]nc(C=O)c1 + C[N]C | 405.8
C-C: CC(C)c1c[c]nc(N(C)C)c1 + [CH]=O (formyl radical) | 394.6
C-H: CC(C)c1cc([C]=O)nc(N(C)C)c1 + [H] (hydrogen atom) | 388.6
C-H: [CH2]N(C)c1cc(C(C)C)cc(C=O)n1 + [H] (hydrogen atom) | 380.3
C-H: C[C](C)c1cc(C=O)nc(N(C)C)c1 + [H] (hydrogen atom) | 365.4
C-C: [CH3] (methyl radical) + C[CH]c1cc(C=O)nc(N(C)C)c1 | 325.5
C-N: C[N]c1cc(C(C)C)cc(C=O)n1 + [CH3] (methyl radical) | 312.8

CC(C)c1cc(CO)cc(Cl)n1

C-H: CC(C)c1cc(CO)[c]c(Cl)n1 + [H] (hydrogen atom) | 480.1
C-H: CC(C)c1[c]c(CO)cc(Cl)n1 + [H] (hydrogen atom) | 476.4
O-H: CC(C)c1cc(C[O])cc(Cl)n1 + [H] (hydrogen atom) | 440.1
C-H: [CH2]C(C)c1cc(CO)cc(Cl)n1 + [H] (hydrogen atom) | 428.4
C-C: C[CH]C (isopropyl radical) + OCc1c[c]nc(Cl)c1 | 416.7
C-C: CC(C)c1c[c]cc(Cl)n1 + [CH2]O | 414.7
C-Cl: CC(C)c1cc(CO)c[c]n1 + [Cl] (chlorine atom) | 388.9
C-H: C[C](C)c1cc(CO)cc(Cl)n1 + [H] (hydrogen atom) | 359.7
C-H: CC(C)c1cc([CH]O)cc(Cl)n1 + [H] (hydrogen atom) | 345.9
C-O: [CH2]c1cc(Cl)nc(C(C)C)c1 + [OH] (hydroxyl radical) | 343.3
C-C: [CH3] (methyl radical) + C[CH]c1cc(CO)cc(Cl)n1 | 321.7